Heats of reaction, calculated (isolated molecules, 298.15 K, from a machine-learned potential, ±3 kJ/mol)

| reaction | type | reaction enthalpy (kJ/mol) | Gibbs energy of reaction (kJ/mol) |
| --- | --- | --- | --- |
| O=CC1CCN(CO)C1 + hydrogen peroxide (OO) ⇌ O=C(O)C1CCN(CO)C1 + water (O) | oxidation of the C(=O)-H group with hydrogen peroxide | -371 | -365 |